# Calculated geometry (isolated molecules, Å, at the energy minimum)

52
C16H28N4O2S2
H -3.3224 -0.5927 2.4672
N -1.2017 0.4377 -0.4908
H -0.5651 0.6906 0.2568
C -0.6584 0.1811 -1.7859
C -1.6240 -0.5164 3.8057
H 1.6465 -2.9804 -2.8627
H -1.7754 -0.8687 1.6715
H 0.1280 -0.0130 4.9040
C 2.2484 -0.6545 3.5936
H 0.8848 -2.5803 -5.5302
C 1.3591 -0.8358 -2.9428
H 3.3692 -1.4319 -4.6207
C -0.7064 1.5607 -3.7115
H 1.1363 -0.5140 -0.8328
C -0.0977 1.4387 3.3734
O -3.2093 1.0840 -1.3655
C -0.1834 -0.0141 3.8571
H 3.1025 -2.0812 -2.4246
H 2.9754 -0.8924 2.8190
H 0.0931 -1.7801 -1.4652
C 1.3547 1.8823 3.1372
C 0.5067 -0.7916 -1.6829
N 2.6426 -2.1237 -4.4842
N -0.7926 1.5937 2.0906
C 0.8163 -0.8708 3.0851
C 2.2344 -2.0837 -3.0821
H -3.7487 1.8260 0.8344
H -0.7429 2.5620 1.7920
H -1.4594 -0.2438 -2.3913
C 0.5812 -0.8330 -4.2739
O -0.2500 1.4085 -2.3921
H 0.7592 -0.6327 2.0214
C -2.2749 -0.2894 2.4486
H -1.7149 1.1542 -3.8041
H 2.4470 -1.2971 4.4507
H -1.6536 -1.5739 4.0729
C 1.4509 -1.6995 -5.2274
H -0.5512 2.0754 4.1464
H 1.6143 1.6967 2.0939
S 0.3737 0.8228 -4.9726
H 1.7388 -1.1643 -6.1307
H 2.0123 0.0388 -2.9550
H -2.7721 1.7506 2.8415
H -0.4035 -1.2895 -4.1536
C -2.1950 1.1883 2.0934
H 0.5674 -1.9292 3.1833
H -0.7254 2.6239 -3.9396
N -2.7848 1.5405 0.8155
H -2.2045 0.0160 4.5659
S 2.5424 1.0398 4.1970
C -2.4457 1.0164 -0.4183
H 1.4779 2.9485 3.3225

Structure: O=C(N[C@H]1CC[C@H]2CCSC[C@H]2N1)N[C@@H]1C[C@H]2CNC[C@@H]2SCO1

52
C16H28N4O2S2
H -1.3708 -0.2900 -1.7228
C -5.4187 2.6904 0.7251
H -4.4152 1.2458 -3.0400
C -3.8267 2.1755 -1.1828
H -3.4752 0.2189 -1.9837
C 4.0528 -0.4558 -0.6211
C 3.3099 -3.0730 1.1450
H 3.8855 -5.0384 1.8686
C -2.2968 1.6494 -3.1155
N 0.6428 -0.9691 -0.4799
H 5.5766 -2.0208 3.4098
H -2.4337 1.2398 0.1513
C -1.1087 1.7806 -2.1755
C 4.2946 -1.9871 1.6377
H -2.0628 0.9357 -3.9062
C 1.9276 -1.2279 0.0997
S 5.3394 -1.3286 0.3203
C 1.9085 -2.5434 0.8654
H -3.9808 3.1888 -1.5741
C 0.4134 0.3142 -0.9537
H -5.6048 3.6985 0.3490
H 4.4602 -4.1802 3.9943
C -3.5599 1.2448 -2.3616
H -1.8656 3.2611 1.4682
C -5.0748 1.7486 -0.4181
C 3.3581 -4.1543 2.2457
H 2.3645 -4.4645 2.5693
C -2.7672 3.2250 0.8554
H -0.2601 2.2234 -2.6926
N 4.0749 -3.5068 3.3465
H 2.1377 -0.3959 0.7706
N -0.6804 0.4398 -1.7603
H 1.3502 -3.2917 0.2959
H 4.5237 -0.1719 -1.5592
H 3.7464 0.4429 -0.0842
C 5.1103 -2.7050 2.7044
H 0.2815 -1.7166 -1.0516
N -1.4506 2.6744 -1.0885
H -4.9331 0.7398 -0.0213
H -2.9428 4.2242 0.4530
O 1.1250 1.2594 -0.6531
C -2.5894 2.2386 -0.2881
H 3.7592 -1.1656 2.1169
H -5.9173 1.7079 -1.1149
H 1.3679 -2.3801 1.8005
S -4.1090 2.7613 1.9665
H -6.3119 2.3596 1.2531
H 3.7098 -3.4790 0.2179
H 5.8937 -3.3105 2.2253
H -0.6293 2.7825 -0.5045
O 2.9237 -1.2378 -0.9227
H -2.4526 2.6232 -3.5794

Structure: O=C(N[C@H]1CC[C@H]2CCSC[C@@H]2N1)N[C@H]1C[C@@H]2CNC[C@H]2SCO1

52
C16H28N4O2S2
H -3.8920 -2.3014 3.4054
C 0.2601 2.2250 -1.1049
H -0.4376 0.4913 -0.1585
N -2.7818 0.8740 0.3103
C -1.7414 -3.9804 3.1049
C -1.9604 1.8147 -0.2847
C 0.3334 2.7548 -3.4258
H -4.2145 -1.0977 1.2609
H 4.9054 1.1127 -3.0999
C 2.9269 1.9626 -2.8749
H 5.9080 2.9348 -1.9986
C -1.0777 -2.2082 1.4093
N -1.5396 -1.1289 0.5338
H -3.7156 1.2240 0.4440
C 4.1220 2.7587 -0.9735
C -3.0366 -1.8329 2.9159
H 0.2722 3.7501 -2.9841
H -1.0957 -3.5392 3.8687
C -0.2776 -3.1933 0.5739
C 4.4351 2.0996 -3.1793
H 0.5212 -2.6723 0.0480
O -2.4022 2.8432 -0.7601
S 1.9405 2.5588 -4.2678
H 2.4135 3.7428 -1.7647
H -0.4031 -1.7577 2.1463
O 0.0851 1.7753 -2.4532
H -1.6283 0.3287 1.9800
N -0.6249 1.4828 -0.2688
N 4.9162 3.0359 -2.1617
H -2.8793 -3.3451 1.4044
H 2.6732 0.9134 -2.7305
H -2.1266 -1.5064 -0.2057
H 4.2463 3.5418 -0.2267
S 0.5082 -4.4709 1.5731
H 1.7601 2.4745 0.3728
C -2.2285 -2.8847 2.1614
H 4.6277 2.4894 -4.1780
C -0.9825 -5.0849 2.3868
H 4.3593 1.7897 -0.5059
H -0.0400 3.2730 -1.0540
H -1.6189 -5.5700 1.6436
H -2.6042 -4.4130 3.6198
H -2.4099 -1.4141 3.7103
C 1.6929 2.0523 -0.6325
H 1.9160 0.9834 -0.5531
C -2.3174 -0.1180 1.2514
H -4.0083 0.0700 2.5696
H -0.9234 -3.6626 -0.1738
H -0.6446 -5.8485 3.0858
C -3.5036 -0.7109 1.9972
C 2.7107 2.7137 -1.5479
H -0.4177 2.6701 -4.2087

Structure: O=C(N[C@H]1CC[C@@H]2CCSC[C@H]2N1)N[C@H]1C[C@H]2CNC[C@@H]2SCO1

30
C10H14N4OS
N -0.2381 -0.0666 1.2273
H 3.3572 -1.0450 -1.3242
H 0.9052 -0.0052 -3.6063
N -3.0874 0.7987 3.2408
O -0.6756 1.9022 2.2817
H 1.4128 -1.4347 -2.6930
H 1.3364 -1.6344 -0.0460
H 1.4509 1.0701 1.3124
H 0.9612 2.2021 -0.6047
C 0.9827 -0.4366 -2.6012
C -0.5300 0.8590 -1.4273
C 0.9857 0.3824 0.6074
N -2.6558 -1.0881 1.9665
H 3.5468 0.4378 -0.3923
C 1.8366 0.4888 -1.7073
C -0.9892 0.7676 1.9764
H -1.3827 0.9020 -0.7521
C 0.7998 1.1361 -0.7486
H 2.4715 -1.1071 1.2045
C 1.9239 -0.7893 0.3187
C -2.2889 0.1510 2.4230
H 2.3494 1.2280 -2.3199
N -0.3208 -0.4975 -1.9300
H -0.6890 1.5913 -2.2309
H -1.0532 -0.7841 -2.5650
C -3.8169 -1.3870 2.4866
S -4.3990 -0.1484 3.5011
H -4.3423 -2.3094 2.2946
C 2.8125 -0.2612 -0.7991
H -0.6635 -0.9226 0.9069

Structure: O=C(N[C@H]1CC[C@H]2CNC[C@H]21)c1ncsn1

30
C10H14N4OS
N 1.1812 1.9392 2.0712
C -0.6237 1.0137 0.9266
H 0.3417 2.8942 0.3609
C -1.3248 -0.8898 2.1406
H -1.3799 1.5905 1.4733
H 1.4450 0.3058 3.4149
N -0.4813 -0.3870 -1.1141
H 1.2600 1.4341 -0.0229
H -3.0886 -0.7647 0.8314
N 1.1468 -1.7611 -2.8007
N 1.3206 0.0864 -4.1885
S 2.2452 -1.0422 -4.9342
H -2.1060 0.7841 -0.6582
C 0.6426 0.8190 2.8865
H 2.1865 1.8904 2.0207
C -1.3675 0.1927 -0.1210
H 0.6468 -0.6382 1.3268
H -1.9666 -0.3906 2.8686
H -0.0559 1.2077 3.6330
H 2.3363 -3.2167 -3.7554
C 0.8302 -0.4614 -3.1006
C 0.5870 1.8928 0.7069
H -1.8853 -1.8939 0.2608
C -0.0675 0.3263 -2.1831
C 1.9332 -2.2162 -3.7405
H -1.1107 -1.8885 2.5165
C -0.0914 -0.0431 1.8792
C -2.0161 -0.9258 0.7454
O -0.3723 1.4813 -2.4042
H -0.1654 -1.3393 -1.0398

Structure: O=C(N[C@H]1CC[C@@H]2CNC[C@H]21)c1ncsn1

36
C12H17N5OS
H 1.4904 0.4755 -4.7675
H -1.2738 1.2603 -2.5379
H -2.3791 -1.6370 1.1241
H -3.0230 -0.8386 -1.1586
S 1.6189 -0.7886 -2.7860
H 1.0009 1.4394 -3.3562
C 0.7273 -1.6999 -0.3960
N -0.4840 0.1512 -4.1771
C -1.6939 -1.7359 0.2811
H 1.7448 -1.5773 -0.0233
C -0.2551 -1.6380 0.7746
H -0.8077 0.7702 -4.9088
H -1.1098 -1.7726 -2.4356
C 0.8939 -0.2676 2.4446
C 0.8932 0.4679 -3.8581
C -2.0031 -0.6991 -0.7954
N 0.9304 3.5509 4.1473
C -1.0236 -0.7880 -1.9646
H 0.5222 0.3528 -1.0058
H -1.8358 -2.7349 -0.1362
H 2.5489 0.6008 4.4273
N 0.0790 2.0150 2.6621
H -2.3831 0.1393 -3.3406
H -0.0337 -2.4581 1.4573
H 0.6609 -2.6904 -0.8539
N 0.0841 3.2287 3.1885
N -0.0833 -0.4104 1.5375
C 0.9405 1.0919 3.0939
C 1.8571 1.3582 4.0924
C 0.4073 -0.6447 -1.4466
C 1.8023 2.6401 4.5980
O 1.7013 -1.1274 2.7605
H -1.9679 0.3124 -0.3752
C -1.3507 0.2674 -3.0129
H -0.6545 0.4020 1.3630
H 2.4586 2.9846 5.3841

Structure: O=C(N[C@H]1CC[C@H]2CNCS[C@@H]2C1)c1ccnnn1